Deprotonation enthalpies (computed, gas phase, 298.15 K, ±0.02 eV):

[N-]=[N+]=NC(=O)CC(=O)O:

| ion formed | atom | deprotonation enthalpy (eV) |
| --- | --- | --- |
| [N-]=[N+]=NC(=O)[CH-]C(=O)O | C | 14.032 |
| [N-]=[N+]=NC(=O)CC(=O)[O-] | O | 14.397 |

[N-]=[N+]=NC(=O)CC(F)(F)F:

| ion formed | atom | deprotonation enthalpy (eV) |
| --- | --- | --- |
| [N-]=[N+]=NC(=O)[CH-]C(F)(F)F | C | 14.686 |

[N-]=[N+]=NC(=O)CC1CC1:

| ion formed | atom | deprotonation enthalpy (eV) |
| --- | --- | --- |
| [N-]=[N+]=NC(=O)[CH-]C1CC1 | C | 15.387 |